Computed positions (Å), a relaxed molecule. Atoms in the order of the SMILES, hydrogens last

CN(CCCl)C(=O)CC(F)(F)F

atom x y z
C1 -1.267 -0.120 1.064
N2 -0.080 -0.439 0.292
C3 0.426 -1.799 0.398
C4 1.715 -1.894 1.187
Cl5 1.484 -1.367 2.881
C6 0.565 0.372 -0.582
O7 1.542 -0.010 -1.209
C8 0.068 1.797 -0.779
C9 -1.021 1.899 -1.818
F10 -1.361 3.177 -2.017
F11 -2.135 1.248 -1.448
F12 -0.645 1.394 -2.991
H13 -2.125 -0.682 0.693
H14 -1.095 -0.374 2.108
H15 -1.505 0.934 0.997
H16 0.621 -2.182 -0.603
H17 -0.346 -2.406 0.868
H18 2.064 -2.921 1.220
H19 2.477 -1.257 0.754
H20 0.915 2.366 -1.149
H21 -0.297 2.262 0.132

Double bond: C6=O7